# Bond lengths and angles, computed (gas phase, atoms numbered as in the SMILES, hydrogens last)

## CC(=O)c1c[nH]c2cc(C(N)=O)ccc12

bond	length (Å)
C1-C2	1.510
C2=O3	1.219
C2-C4	1.464
C4:C5	1.377
C5:N6	1.363
N6:C7	1.381
C7:C8	1.389
C8:C9	1.387
C9-C10	1.495
C10-N11	1.365
C10=O12	1.218
C9:C13	1.410
C13:C14	1.383
C14:C15	1.400
C15:C4	1.440
C15:C7	1.409

angle	value (degrees)
C1-C2-O3	121.2
C1-C2-C4	117.8
O3-C2-C4	121.0
C2-C4-C5	126.7
C2-C4-C15	126.8
C5-C4-C15	106.5
C4-C5-N6	109.8
C5-N6-C7	109.4
N6-C7-C8	129.6
N6-C7-C15	107.5
C8-C7-C15	122.9
C7-C8-C9	117.2
C8-C9-C10	116.4
C8-C9-C13	120.7

## CC(=O)c1c[nH]c2cc(C3CC3)ccc12

bond	length (Å)
C1-C2	1.511
C2=O3	1.219
C2-C4	1.462
C4:C5	1.376
C5:N6	1.365
N6:C7	1.381
C7:C8	1.394
C8:C9	1.387
C9-C10	1.484
C10-C11	1.508
C11-C12	1.498
C9:C13	1.413
C13:C14	1.381
C14:C15	1.401
C15:C4	1.441
C15:C7	1.405
C12-C10	1.508

angle	value (degrees)
C1-C2-O3	121.0
C1-C2-C4	117.7
O3-C2-C4	121.3
C2-C4-C5	126.4
C2-C4-C15	127.1
C5-C4-C15	106.5
C4-C5-N6	109.6
C5-N6-C7	109.4
N6-C7-C8	129.6
N6-C7-C15	107.5
C8-C7-C15	122.9
C7-C8-C9	118.0
C8-C9-C10	119.1
C8-C9-C13	119.5

## CC(=O)c1c[nH]c2cc(F)ccc12

bond	length (Å)
C1-C2	1.510
C2=O3	1.219
C2-C4	1.463
C4:C5	1.375
C5:N6	1.367
N6:C7	1.379
C7:C8	1.395
C8:C9	1.376
C9-F10	1.346
C9:C11	1.397
C11:C12	1.383
C12:C13	1.401
C13:C4	1.442
C13:C7	1.407

angle	value (degrees)
C1-C2-O3	121.1
C1-C2-C4	117.8
O3-C2-C4	121.0
C2-C4-C5	126.6
C2-C4-C13	126.8
C5-C4-C13	106.6
C4-C5-N6	109.6
C5-N6-C7	109.4
N6-C7-C8	129.5
N6-C7-C13	107.6
C8-C7-C13	123.0
C7-C8-C9	115.4
C8-C9-F10	118.3
C8-C9-C11	123.8